Computed tautomeric equilibria (gas phase, 298.15 K, ±0.6 kcal/mol)

tautomer A: tautomer B; ΔH (A to B) (kcal/mol); ΔG (A to B) (kcal/mol); B at equilibrium (%)
O=Cc1c[nH]c(Cc2ccccc2)n1: O=CC1=CNC(=Cc2ccccc2)N1; 19.7; 19.6; <1
O=Cc1c[nH]c(Cc2ccccc2)n1: O=Cc1cnc(Cc2ccccc2)[nH]1; -1.9; -1.8; 95
O=Cc1c[nH]c(Cc2ccccc2)n1: O=CC1C=NC(Cc2ccccc2)=N1; 22.1; 21.5; <1
O=Cc1c[nH]c(Cc2ccccc2)n1: OC=C1C=NC(Cc2ccccc2)=N1; 14.4; 14.7; <1
CC(=O)Oc1nc2ccccc2[nH]1: C=C(O)Oc1nc2ccccc2[nH]1; 21.4; 22.1; <1
O=[N+]([O-])C1CCCC(S)C1: [O-][N+](O)=C1CCCC(S)C1; 11.9; 11.7; <1
CSc1cc(CO)n[nH]1: CSc1cc(CO)[nH]n1; -0.3; 0.0; 50
CC(=O)C(=O)Cc1ccc(C(F)(F)F)cc1: C=C(O)C(=O)Cc1ccc(C(F)(F)F)cc1; 5.3; 6.4; <1
CC(=O)C(=O)Cc1ccc(C(F)(F)F)cc1: CC(=O)C(O)=Cc1ccc(C(F)(F)F)cc1; -1.8; -0.9; 83
CC(=O)C(=O)Cc1ccc(C(F)(F)F)cc1: C=C(O)C(O)=Cc1ccc(C(F)(F)F)cc1; 15.0; 16.0; <1
COC(=O)CC(=O)N(C)CN(C)C: COC(=O)C=C(O)N(C)CN(C)C; 4.4; 5.1; <1
COC(=O)CC(=O)N(C)CN(C)C: COC(O)=CC(=O)N(C)CN(C)C; 7.6; 8.1; <1
CCc1cccc(S(C)(=O)=O)n1: CC=C1C=CC=C(S(C)(=O)=O)N1; 20.7; 20.4; <1
N#CC1CC(=O)N(C(=O)O)C1: N#CC1C=C(O)N(C(=O)O)C1; 20.2; 19.7; <1